One bond to hydrogen stretched or pressed, calculated positions (bohr) and forces (hartree/bohr, ±0.00018). Atoms in the order of the SMILES, hydrogens last

molecule,bond,relaxed length (bohr),length (bohr),"force on H, away from its neighbour (hartree/bohr)",energy above the relaxed shape (hartree)
C=C(C)C[C@](O)(CC#N)OC,C1–H12,2.047,2.660,-0.0921,0.0381

C=C(C)C[C@](O)(CC#N)OC

atom,x (bohr),y (bohr),z (bohr),Fx (hartree/bohr),Fy (hartree/bohr),Fz (hartree/bohr)
C1,4.098,2.010,2.363,-0.0016,0.0657,-0.0432
C2,1.974,0.684,2.716,-0.0018,0.0074,-0.0056
C3,1.891,-1.629,4.349,0.0013,-0.0001,0.0004
C4,-0.439,1.484,1.436,-0.0013,-0.0002,0.0003
C5,-0.794,0.212,-1.139,0.0001,0.0004,-0.0006
O6,1.275,0.612,-2.724,-0.0004,-0.0005,-0.0001
C7,-3.094,1.274,-2.556,0.0001,-0.0008,0.0003
C8,-2.953,4.006,-2.899,0.0001,0.0012,-0.0001
N9,-2.849,6.176,-3.125,0.0000,-0.0008,0.0001
O10,-1.169,-2.377,-0.629,0.0000,-0.0004,-0.0003
C11,-1.386,-3.967,-2.781,-0.0002,-0.0004,0.0007
H12,4.109,4.233,0.903,-0.0004,-0.0772,0.0503
H13,5.856,1.442,3.233,0.0022,0.0044,-0.0024
H14,3.748,-2.066,5.113,0.0003,-0.0004,0.0004
H15,0.592,-1.330,5.923,0.0001,0.0003,-0.0001
H16,1.191,-3.242,3.282,0.0002,0.0003,-0.0003
H17,-0.425,3.519,1.126,0.0006,-0.0002,0.0003
H18,-2.073,1.013,2.603,0.0002,-0.0002,-0.0001
H19,2.776,0.495,-1.693,0.0004,0.0007,0.0001
H20,-3.204,0.393,-4.413,0.0001,0.0001,0.0002
H21,-4.803,0.809,-1.508,0.0000,0.0000,0.0000
H22,-3.251,-3.816,-3.649,0.0001,0.0001,0.0000
H23,0.065,-3.536,-4.172,0.0002,0.0002,-0.0002
H24,-1.134,-5.888,-2.100,-0.0001,0.0003,-0.0001